## Effects of one substituent, computed (gas phase)

### Length of the C-C bond

substituent: molecule; length of the C-C bond (Å)
H: O=CC(=O)CF; 1.521
methoxycarbonyl: COC(=O)C(=O)C(=O)CF; 1.528
carboxymethyl: O=C(O)CC(=O)C(=O)CF; 1.530
hydroxy: O=C(O)C(=O)CF; 1.532
methyl: CC(=O)C(=O)CF; 1.532
mercapto: O=C(S)C(=O)CF; 1.542

### Length of the C=O bond

substituent: molecule; length of the C=O bond (Å)
nitro: C=COC(=O)C[N+](=O)[O-]; 1.194
trifluoromethyl: C=COC(=O)CC(F)(F)F; 1.196
2-furyl: C=COC(=O)Cc1ccco1; 1.197
cyclopropyl: C=COC(=O)CC1CC1; 1.199
ethyl: C=COC(=O)CCC; 1.200
cyanomethyl: C=COC(=O)CCC#N; 1.201
chloromethyl: C=COC(=O)CCCl; 1.201
hydroxymethyl: C=COC(=O)CCO; 1.205

chloro: O=C=NCCl; 1.164
formyl: O=C=NCC=O; 1.165
acetyl: CC(=O)CN=C=O; 1.166
4-pyridyl: O=C=NCc1ccncc1; 1.169
phenyl: O=C=NCc1ccccc1; 1.170
4-methylphenyl: Cc1ccc(CN=C=O)cc1; 1.170
4-methoxyphenyl: COc1ccc(CN=C=O)cc1; 1.170
tert-butyl: CC(C)(C)CN=C=O; 1.172